# Calculated reaction energies (gas phase, 298.15 K, ±0.019 to 0.05 eV)

| reaction | heat of reaction (eV) | Gibbs energy of reaction (eV) |
| --- | --- | --- |
| CC(=O)Nc1cccc(C2CC2)c1C#N + water, O = CC(=O)Nc1cccc(C2CC2)c1C(N)=O | -0.690 | -0.165 |
| CC(=O)Nc1cccc(C2CC2)c1C#N + hydrogen, [H][H] = CCCc1cccc(NC(C)=O)c1C#N | -1.595 | -1.260 |
| C#CCCN=C + methane, C = ethylacetylene, C#CCC + C=NC | 0.180 | 0.100 |
| C#CCCN=C + hydrogen, [H][H] = C#CCCNC | -1.039 | -0.664 |
| CC(=O)NCC=CC(=O)CC(F)(F)F + hydrogen cyanide, C#N = CC(=O)NCC=CC(O)(C#N)CC(F)(F)F | -0.317 | 0.187 |
| CC(=O)NCC=CC(=O)CC(F)(F)F + water, O = acetic acid, CC(=O)O + NCC=CC(=O)CC(F)(F)F | 0.221 | 0.152 |
| CS(=O)(=O)CON=O + chlorine, ClCl = CS(=O)(=O)C(Cl)ON=O + hydrogen chloride, Cl | -1.128 | -1.104 |
| CS(=O)(=O)CON=O + chlorine, ClCl = O=NOCS(=O)(=O)CCl + hydrogen chloride, Cl | -0.983 | -0.952 |
| C=CCC=Cc1cccc(C#N)c1 + methane, C = 1-butene, C=CCC + C=Cc1cccc(C#N)c1 | 0.228 | 0.130 |
| C=CCC=Cc1cccc(C#N)c1 + hydrogen, [H][H] = CCCC=Cc1cccc(C#N)c1 | -1.324 | -0.960 |
| C=CC(c1nc(N)ns1)n1ccc([Si](C)(C)C[N+](=O)[O-])n1 + hydrogen, [H][H] = CCC(c1nc(N)ns1)n1ccc([Si](C)(C)C[N+](=O)[O-])n1 | -1.367 | -0.989 |
| C=CC(c1nc(N)ns1)n1ccc([Si](C)(C)C[N+](=O)[O-])n1 + chlorine, ClCl = C=CC(c1nc(N)ns1)n1cc(Cl)c([Si](C)(C)C[N+](=O)[O-])n1 + hydrogen chloride, Cl | -1.101 | -1.061 |